Conformers (computed, isolated molecules, atoms numbered as in the SMILES, hydrogens last, ±0.4 kJ/mol)

C=C(C)[C@@H]1COC(=O)[C@H]1C1CCC1

conformer: shape, relative energy (kJ/mol)
- 1: C1-C2-C4-C5 -111°; C7-C9-C10-C11 -60°, 0.00
- 2: C1-C2-C4-C5 -111°; C7-C9-C10-C11 -173°, 0.04
- 3: C1-C2-C4-C5 -123°; C7-C9-C10-C11 -60°, 0.54
- 4: C1-C2-C4-C5 -124°; C7-C9-C10-C11 -173°, 0.89
- 5: C1-C2-C4-C5 -101°; C7-C9-C10-C11 65°, 1.22

C=C(C)[C@@H]1COC(=O)[C@H]1CC

- 1: C1-C2-C4-C5 -104°; C7-C9-C10-C11 -171°, 0.00
- 2: C1-C2-C4-C5 -111°; C7-C9-C10-C11 62°, 0.26
- 3: C1-C2-C4-C5 -117°; C7-C9-C10-C11 -75°, 1.25
- 4: C1-C2-C4-C5 116°; C7-C9-C10-C11 -76°, 1.72
- 5: C1-C2-C4-C5 110°; C7-C9-C10-C11 -175°, 4.69

C=C(C)[C@@H]1COC(=O)[C@@H]1F

- 1: C1-C2-C4-C5 -122°, 0.00
- 2: C1-C2-C4-C5 -8°, 0.71
- 3: C1-C2-C4-C5 20°, 2.49
- 4: C1-C2-C4-C5 -136°, 3.77
- 5: C1-C2-C4-C5 95°, 6.77

C=C(C)[C@@H]1COC(=O)[C@H]1F

- 1: C1-C2-C4-C5 -6°, 0.00
- 2: C1-C2-C4-C5 20°, 0.40
- 3: C1-C2-C4-C5 -124°, 1.47

C=C(C)[C@@H]1COC(=O)[C@H]1N(C)C

- 1: C1-C2-C4-C5 127°; C7-C9-N10-C11 52°, 0.00
- 2: C1-C2-C4-C5 4°; C7-C9-N10-C11 -78°, 0.18
- 3: C1-C2-C4-C5 19°; C7-C9-N10-C11 -172°, 3.13
- 4: C1-C2-C4-C5 -100°; C7-C9-N10-C11 -71°, 4.74
- 5: C1-C2-C4-C5 -108°; C7-C9-N10-C11 66°, 4.80

C=C(C)[C@@H]1COC(=O)[C@@H]1NC(C)=O

- 1: C1-C2-C4-C5 -131°; C7-C9-N10-C11 172°; C9-N10-C11-C12 -174°, 0.00
- 2: C1-C2-C4-C5 26°; C7-C9-N10-C11 161°; C9-N10-C11-C12 -170°, 2.14
- 3: C1-C2-C4-C5 26°; C7-C9-N10-C11 162°; C9-N10-C11-C12 -172°, 2.78
- 4: C1-C2-C4-C5 15°; C7-C9-N10-C11 -47°; C9-N10-C11-C12 173°, 15.98